## Bond dissociation enthalpies, calculated (gas phase, 298.15 K, ±0.5 kcal/mol)

### CC(=O)c1cocc1C=O

| bond | radicals formed | bond dissociation enthalpy (kcal/mol) |
| --- | --- | --- |
| C-H | CC(=O)c1co[c]c1C=O + hydrogen atom ([H]) | 121.2 |
| C-H | CC(=O)c1[c]occ1C=O + hydrogen atom ([H]) | 119.7 |
| C-C | acetyl radical (C[C]=O) + O=Cc1[c]coc1 | 105.3 |
| C-C | CC(=O)c1[c]coc1 + formyl radical ([CH]=O) | 104.6 |
| C-H | [CH2]C(=O)c1cocc1C=O + hydrogen atom ([H]) | 96.5 |
| C-H | CC(=O)c1cocc1[C]=O + hydrogen atom ([H]) | 91.3 |
| C-C | methyl radical ([CH3]) + O=[C]c1cocc1C=O | 85.9 |

### CC(=O)c1cocc1Cl

| bond | radicals formed | bond dissociation enthalpy (kcal/mol) |
| --- | --- | --- |
| C-H | CC(=O)c1co[c]c1Cl + hydrogen atom ([H]) | 121.8 |
| C-H | CC(=O)c1[c]occ1Cl + hydrogen atom ([H]) | 120.1 |
| C-C | acetyl radical (C[C]=O) + Clc1[c]coc1 | 105.2 |
| C-Cl | CC(=O)c1[c]coc1 + chlorine atom ([Cl]) | 99.6 |
| C-H | [CH2]C(=O)c1cocc1Cl + hydrogen atom ([H]) | 96.3 |
| C-C | methyl radical ([CH3]) + O=[C]c1cocc1Cl | 85.4 |

### CC(=O)c1cocc1S

| bond | radicals formed | bond dissociation enthalpy (kcal/mol) |
| --- | --- | --- |
| C-H | CC(=O)c1co[c]c1S + hydrogen atom ([H]) | 121.4 |
| C-H | CC(=O)c1[c]occ1S + hydrogen atom ([H]) | 119.0 |
| C-C | acetyl radical (C[C]=O) + Sc1[c]coc1 | 107.0 |
| C-H | [CH2]C(=O)c1cocc1S + hydrogen atom ([H]) | 96.9 |
| C-S | CC(=O)c1[c]coc1 + sulfanyl radical ([SH]) | 95.1 |
| C-C | methyl radical ([CH3]) + O=[C]c1cocc1S | 85.9 |
| S-H | CC(=O)c1cocc1[S] + hydrogen atom ([H]) | 80.4 |

### CC(=O)c1cocc1S(C)(=O)=O

| bond | radicals formed | bond dissociation enthalpy (kcal/mol) |
| --- | --- | --- |
| C-H | CC(=O)c1co[c]c1S(C)(=O)=O + hydrogen atom ([H]) | 122.7 |
| C-H | CC(=O)c1[c]occ1S(C)(=O)=O + hydrogen atom ([H]) | 119.8 |
| C-C | acetyl radical (C[C]=O) + CS(=O)(=O)c1[c]coc1 | 105.9 |
| C-H | [CH2]S(=O)(=O)c1cocc1C(C)=O + hydrogen atom ([H]) | 104.3 |
| C-H | [CH2]C(=O)c1cocc1S(C)(=O)=O + hydrogen atom ([H]) | 96.5 |
| C-S | CC(=O)c1[c]coc1 + C[S](=O)=O | 88.0 |
| C-C | methyl radical ([CH3]) + CS(=O)(=O)c1cocc1[C]=O | 86.3 |
| C-S | CC(=O)c1cocc1[S](=O)=O + methyl radical ([CH3]) | 74.7 |